Bond lengths and angles of CC(=O)NC[C@@H](Cl)Br, computed (isolated molecules, atoms numbered as in the SMILES, hydrogens last)

bond    length (Å)
C1-C2   1.506
C2=O3   1.218
C2-N4   1.365
N4-C5   1.440
C5-C6   1.520
C6-Cl7  1.764
C6-Br8  1.943

angle       value (degrees)
C1-C2-O3    122.7
C1-C2-N4    115.8
O3-C2-N4    121.5
C2-N4-C5    120.0
N4-C5-C6    112.6
C5-C6-Cl7   109.6
C5-C6-Br8   110.5
Cl7-C6-Br8  110.7